Heats of reaction (calculated, isolated molecules, 298.15 K, machine-learned potential, ±0.7 kcal/mol)

| reaction | heat of reaction (kcal/mol) | ΔG (kcal/mol) |
| --- | --- | --- |
| CC(=O)NCN(C=O)CCN + water, O → acetic acid, CC(=O)O + NCCN(C=O)CN | 6.2 | 4.7 |
| CC(=O)NCN(C=O)CCN + chlorine, ClCl → CC(=O)NC(Cl)N(C=O)CCN + hydrogen chloride, Cl | -27.0 | -26.9 |
| CC(=O)NCN(C=O)CCN + methane, C → ethane, CC + NCCN(C=O)CNC=O | 8.8 | 8.4 |
| CC(=O)NCN(C=O)CCN + chlorine, ClCl → NCCN(C=O)CNC(=O)CCl + hydrogen chloride, Cl | -26.1 | -24.7 |
| CC(=O)NCN(C=O)CCN + hydrogen peroxide, OO → CC(=O)NCN(CCN)C(=O)O + water, O | -80.9 | -79.0 |
| CC(=O)NCN(C=O)CCN + methane, C → CC(=O)NCN(C)C=O + ethylamine, CCN | 5.7 | 2.9 |
| CC(=O)NCN(C=O)CCN + water, O → CC(=O)NCNCCN + formic acid, O=CO | 9.8 | 7.7 |
| CC(=O)NCN(C=O)Cc1ccccc1 + water, O → acetic acid, CC(=O)O + NCN(C=O)Cc1ccccc1 | 6.7 | 5.1 |
| CC(=O)NCN(C=O)Cc1ccccc1 + chlorine, ClCl → CC(=O)NCN(C=O)Cc1ccccc1Cl + hydrogen chloride, Cl | -30.3 | -29.3 |
| CC(=O)NCN(C=O)Cc1ccccc1 + hydrogen peroxide, OO → CC(=O)NCN(Cc1ccccc1)C(=O)O + water, O | -81.6 | -79.3 |
| CC(=O)NCN(C=O)Cc1ccccc1 + nitric acid, O[N+](=O)[O-] → CC(=O)NCN(C=O)Cc1ccccc1[N+](=O)[O-] + water, O | -28.8 | -26.6 |
| CC(=O)NCN(C=O)Cc1ccccc1 + nitric acid, O[N+](=O)[O-] → CC(=O)NCN(C=O)Cc1ccc([N+](=O)[O-])cc1 + water, O | -30.4 | -28.6 |
| CC(=O)NCN(C=O)Cc1ccccc1 + water, O → CC(=O)NCNCc1ccccc1 + formic acid, O=CO | 9.1 | 8.0 |
| CC(=O)NCN(C=O)Cc1ccccc1 + chlorine, ClCl → CC(=O)NC(Cl)N(C=O)Cc1ccccc1 + hydrogen chloride, Cl | -28.6 | -27.1 |
| CC(=O)NCN(C=O)Cc1ccccc1 + chlorine, ClCl → O=CN(CNC(=O)CCl)Cc1ccccc1 + hydrogen chloride, Cl | -26.2 | -24.7 |
| CC(=O)OCN(C)C=O + water, O → acetic acid, CC(=O)O + CN(C=O)CO | 2.4 | 1.4 |
| CC(=O)OCN(C)C=O + chlorine, ClCl → CN(C=O)COC(=O)CCl + hydrogen chloride, Cl | -21.5 | -20.7 |
| CC(=O)OCN(C)C=O + hydrogen peroxide, OO → CC(=O)OCN(C)C(=O)O + water, O | -81.0 | -79.9 |
| CC(=O)OCN(C)C=O + water, O → CNCOC(C)=O + formic acid, O=CO | 5.7 | 4.8 |
| CC(=O)OCN(C)C=O + chlorine, ClCl → CC(=O)OCN(C=O)CCl + hydrogen chloride, Cl | -28.7 | -27.0 |
| CC(=O)OCN(C)C=O + methane, C → ethane, CC + CN(C=O)COC=O | 10.4 | 10.2 |